## Calculated reaction thermochemistry (isolated molecules, 298.15 K, from a machine-learned potential, ±0.6 kcal/mol)

reaction: type, heat of reaction (kcal/mol), Gibbs energy of reaction (kcal/mol)
FN1CCN(F)CC1 + ClCl → FN1CCN(F)C(Cl)C1 + Cl: chlorination of a saturated carbon, -28.2, -27.6
FN1CCN(S)CC1 + ClCl → FN1CCN(S)C(Cl)C1 + Cl: chlorination of a saturated carbon, -30.7, -29.9
FN1CCN(c2ccccc2)CC1 + ClCl → FN1CCN(c2ccccc2)C(Cl)C1 + Cl: chlorination of a saturated carbon, -32.2, -31.5